## Computed isomers (gas phase, 298.15 K)

### C6H5ClN2O (±0.5 kcal/mol)

isomer: enthalpy above the lowest of these (kcal/mol)
- NC(=O)c1cccnc1Cl: 0.0
- NC(=O)c1cnccc1Cl: 2.4
- CC(=O)c1cnc(Cl)cn1: 17.6
- O=C(CCl)c1ccncn1: 19.1
- O=Cc1ccnc(CCl)n1: 19.9
- C=C(Cl)c1ccc(O)nn1: 40.6

### C13H14N4O2S (±0.9 kcal/mol)

- CC(=O)Nc1cccc(NC(=O)Nc2cscn2)c1C: 0.0
- N#Cc1ccc(C(=O)N[C@@]23OCC[C@@H]2CNCS3)nc1: 36.2
- C=Cc1cccc(NCCCc2nncs2)c1[N+](=O)[O-]: 122.1

### C8H12O3 (±0.2 kcal/mol)

- C=C[C@@H]1CO[C@@H](C(=O)OC)C1: 0.0
- C=C[C@@H]1CO[C@H](C(=O)OC)C1: 0.3